Computed positions (Å) and forces (eV/Å, ±0.009), distorted molecules. Atoms in the order of the SMILES, hydrogens last

C#CCC(=O)SCCOC:

Energy above the relaxed shape: 7.44 eV

{"atoms": ["C", "C", "C", "C", "O", "S", "C", "C", "O", "C", "H", "H", "H", "H", "H", "H", "H", "H", "H", "H"],
 "positions": [[3.67, -2.83, -1.61], [2.72, -2.56, -1.09], [1.26, -2.19, -0.82], [1.15, -1.16, -0.05], [1.76, -0.13, -0.17], [-0.41, -1.24, 1.09], [-0.16, 0.43, 1.5], [-1.07, 1.46, 0.85], [-2.32, 1.22, 0.79], [-3.01, 2.28, -0.09], [4.77, -3.13, -1.75], [0.72, -3.22, -0.35], [0.53, -2.02, -1.85], [0.68, 0.65, 1.84], [-0.78, 0.58, 2.49], [-0.84, 2.56, 1.17], [-0.4, 1.53, -0.19], [-2.53, 2.15, -1.34], [-2.72, 3.09, 0.1], [-3.98, 1.93, -0.1]],
 "forces": [[14.05, -3.94, -4.92], [-13.35, 3.63, 4.31], [-0.16, -11.82, -6.79], [-3.05, 8.74, 5.8], [0.06, -0.46, 0.62], [1.98, -0.25, -1.43], [-11.31, -0.43, 2.62], [8.73, 3.97, -4.0], [-5.14, 0.59, -1.74], [0.32, -14.86, -5.84], [-2.62, 0.71, -0.17], [1.4, 2.76, -1.14], [2.4, -0.33, 2.6], [7.63, 2.22, 1.75], [1.1, -1.31, -0.36], [-0.1, -1.88, 0.4], [-2.36, -0.01, 0.88], [-1.35, 0.02, 3.59], [3.58, 12.36, 3.71], [-1.8, 0.29, 0.12]]}

Bond to hydrogen, length, relaxed length, force on H away from its neighbour:
C1–H11 1.15 1.06 -2.67
C3–H12 1.25 1.09 -3.30
C3–H13 1.27 1.09 -3.52
C7–H14 0.93 1.09 8.03
C7–H15 1.18 1.08 -1.05
C8–H16 1.17 1.10 -1.68
C8–H17 1.24 1.10 -2.02
C10–H18 1.35 1.09 -3.82
C10–H19 0.88 1.09 13.34
C10–H20 1.03 1.09 1.59

CCSC(=O)CCc1ccccc1:

Energy above the relaxed shape: 0.30 eV

{"atoms": ["C", "C", "S", "C", "O", "C", "C", "C", "C", "C", "C", "C", "C", "H", "H", "H", "H", "H", "H", "H", "H", "H", "H", "H", "H", "H", "H"],
 "positions": [[-1.14, 0.62, -2.85], [0.24, 0.15, -3.28], [1.47, 0.29, -1.97], [1.1, -1.18, -1.07], [0.25, -1.97, -1.4], [1.94, -1.36, 0.18], [1.04, -1.59, 1.4], [0.15, -0.41, 1.67], [-1.16, -0.37, 1.2], [-1.96, 0.75, 1.41], [-1.5, 1.92, 2.1], [-0.14, 1.83, 2.56], [0.65, 0.7, 2.36], [-1.85, 0.51, -3.67], [-1.11, 1.66, -2.54], [-1.49, 0.03, -2.01], [0.63, 0.74, -4.11], [0.22, -0.9, -3.58], [2.58, -2.22, 0.01], [2.57, -0.48, 0.33], [1.68, -1.79, 2.27], [0.44, -2.48, 1.22], [-1.55, -1.23, 0.67], [-2.97, 0.76, 1.04], [-2.07, 2.72, 2.25], [0.25, 2.68, 3.09], [1.67, 0.69, 2.73]],
 "forces": [[0.03, 0.0, -0.02], [-0.01, 0.0, 0.01], [0.0, -0.01, 0.0], [0.0, 0.01, -0.01], [0.0, -0.01, 0.01], [-0.01, -0.01, 0.0], [0.01, 0.01, 0.01], [0.02, -0.05, -0.02], [0.06, 0.26, 0.14], [-0.19, 1.6, 0.63], [4.1, -5.73, -1.04], [-1.52, 0.84, -0.18], [-0.3, 0.08, -0.08], [0.0, 0.0, 0.0], [0.0, 0.0, 0.01], [-0.02, -0.01, 0.02], [0.0, 0.01, -0.01], [0.0, 0.0, 0.0], [-0.01, 0.01, 0.0], [0.0, 0.0, 0.0], [-0.01, 0.0, -0.01], [0.0, 0.01, 0.0], [-0.03, 0.04, 0.01], [-0.07, -0.15, -0.09], [-2.2, 3.09, 0.57], [0.15, -0.04, 0.04], [-0.01, 0.04, 0.01]]}

Bond to hydrogen, length, relaxed length, force on H away from its neighbour:
C1–H14 1.09 1.09 0.00
C1–H15 1.09 1.09 0.00
C1–H16 1.08 1.08 0.03
C2–H17 1.09 1.09 0.01
C2–H18 1.09 1.09 0.00
C6–H19 1.09 1.09 -0.01
C6–H20 1.09 1.09 0.00
C7–H21 1.10 1.10 -0.01
C7–H22 1.09 1.09 -0.01
C9–H23 1.08 1.08 -0.03
C10–H24 1.08 1.08 0.10
C11–H25 0.99 1.08 3.84
C12–H26 1.07 1.07 0.04
C13–H27 1.09 1.09 -0.01

CN(C)[C@@H]1CC(=O)N([N+](=O)[O-])C1:

Energy above the relaxed shape: 1.40 eV

{"atoms": ["C", "N", "C", "C", "C", "C", "O", "N", "N", "O", "O", "C", "H", "H", "H", "H", "H", "H", "H", "H", "H", "H", "H"],
 "positions": [[1.06, 1.27, -1.81], [1.28, 0.33, -0.76], [2.53, 0.74, 0.04], [0.2, 0.33, 0.23], [0.33, -0.75, 1.27], [-1.07, -1.15, 1.67], [-1.41, -1.86, 2.55], [-1.89, -0.72, 0.55], [-3.19, -1.16, 0.35], [-3.61, -1.07, -0.76], [-3.89, -1.57, 1.27], [-1.16, -0.24, -0.46], [0.19, 0.99, -2.39], [1.84, 1.29, -2.5], [0.88, 2.28, -1.4], [2.79, -0.09, 0.75], [3.42, 0.72, -0.73], [2.4, 1.72, 0.41], [-0.03, 1.31, 0.7], [0.84, -0.34, 2.23], [0.89, -1.6, 0.85], [-1.69, 0.66, -1.01], [-0.94, -0.89, -1.26]],
 "forces": [[-1.73, 1.07, 0.97], [1.29, -0.08, 2.54], [1.14, -3.25, -3.36], [-1.92, -1.32, -1.56], [1.66, 1.24, 2.54], [0.2, -0.48, -2.09], [-0.49, -0.34, 1.32], [-1.75, -1.75, 4.55], [-1.23, -0.63, 1.48], [0.07, 0.48, -2.61], [1.5, 0.38, 0.59], [1.47, 6.22, -3.94], [-0.5, -0.16, -0.09], [1.7, 0.03, -0.93], [0.15, -0.18, -0.34], [-0.49, 1.28, -0.28], [-1.64, 0.34, 1.4], [0.0, 1.26, 1.0], [0.2, -0.28, -0.41], [-0.61, -1.05, -1.57], [-0.4, 0.22, 0.39], [0.83, -1.65, 1.19], [0.55, -1.36, -0.81]]}

Bond to hydrogen, length, relaxed length, force on H away from its neighbour:
C1–H13 1.08 1.08 0.49
C1–H14 1.04 1.08 1.89
C1–H15 1.10 1.10 -0.32
C3–H16 1.12 1.09 -1.24
C3–H17 1.18 1.09 -2.16
C3–H18 1.06 1.10 1.52
C4–H19 1.11 1.10 -0.46
C5–H20 1.16 1.09 -1.94
C5–H21 1.10 1.09 -0.52
C12–H22 1.18 1.08 -2.19
C12–H23 1.05 1.09 1.57